Computed electron affinities of radicals (gas phase, 298.15 K, from a machine-learned potential, ±2 kJ/mol)

| radical | anion | electron affinity (kJ/mol) |
| --- | --- | --- |
| [O]C(=O)c1cc(C(=O)O)on1 | O=C([O-])c1cc(C(=O)O)on1 | 410.1 |
| [O]C(=O)c1cc(C(=O)O)no1 | O=C(O)c1cc(C(=O)[O-])on1 | 434.6 |
| [CH2]C(=O)c1cc(C(C)=O)c(F)o1 | [CH2-]C(=O)c1cc(C(C)=O)c(F)o1 | 233.6 |
| [CH2]C(=O)c1cc(C(C)=O)oc1F | [CH2-]C(=O)c1cc(C(C)=O)oc1F | 231.9 |
| [CH2]C(=O)NCOOC(C)=O | [CH2-]C(=O)NCOOC(C)=O | 194.2 |
| CC(=O)[N]COOC(C)=O | CC(=O)[N-]COOC(C)=O | 310.8 |
| [CH2]C(=O)OOCNC(C)=O | [CH2-]C(=O)OOCNC(C)=O | 251.9 |
| C[C](CN(C)C)S(C)(=O)=O | C[C-](CN(C)C)S(C)(=O)=O | 186.6 |
| [CH2]S(=O)(=O)C(C)CN(C)C | [CH2-]S(=O)(=O)C(C)CN(C)C | 213.1 |
| CC(c1nccnn1)c1cc(N(C=O)B([O])O)[nH]c1[N+](=O)[O-] | CC(c1nccnn1)c1cc(N(C=O)B([O-])O)[nH]c1[N+](=O)[O-] | 410.6 |
| CC(C1=C([N+](=O)[O-])[N]C(N(C=O)B(O)O)=C1)c1nccnn1 | CC(c1nccnn1)c1cc(N(C=O)B(O)O)[n-]c1[N+](=O)[O-] | 399.4 |
| [NH]CN1CCN(N)CC1 | [NH-]CN1CCN(N)CC1 | 114.2 |
| [NH]N1CCN(CN)CC1 | [NH-]N1CCN(CN)CC1 | 27.5 |